# Geometry and vibrations, calculated (gas phase, Å, at the energy minimum)

## C#C[C@@H](N[S@](C)=O)C(=O)O, C5H7NO3S

17
C#C[C@@H](N[S@](C)=O)C(=O)O C5H7NO3S
H 2.803 1.623 -1.697
C -0.379 0.507 -0.103
C -1.316 1.682 0.151
C 1.116 -2.261 0.256
S -0.387 -1.852 1.138
O -1.546 2.381 -0.963
C 1.896 1.306 -1.246
N -0.144 -0.182 1.163
H -0.739 0.225 1.879
O -1.804 1.931 1.220
H 1.974 -1.916 0.825
H -2.154 3.093 -0.727
O -1.476 -2.194 0.202
H -0.918 -0.157 -0.792
H 1.124 -3.343 0.152
H 1.086 -1.795 -0.727
C 0.866 0.953 -0.733

Vibrational wavenumbers, cm⁻¹: 39, 67, 80, 120, 158, 216, 230, 240, 347, 373, 403, 439, 510, 540, 577, 639, 657, 673, 699, 710, 735, 860, 926, 964, 984, 1020, 1121, 1140, 1197, 1296, 1333, 1342, 1387, 1450, 1460, 1468, 1820, 2183, 2992, 3052, 3157, 3170, 3462, 3494, 3770
Zero-point energy: 320 kJ/mol
Entropy at 298.15 K (vibrations below 60 cm^-1 counted as 60): 434.7 J/(mol K)
Rotational constants (GHz): 1.684, 0.845, 0.648

## C#C[C@@H](NS)C(=O)O, C4H5NO2S

13
C#C[C@@H](NS)C(=O)O C4H5NO2S
H -1.653 0.227 3.401
H -1.665 0.217 -0.972
H 0.179 -0.103 -2.822
S -0.590 -1.143 -2.444
N -1.112 -0.628 -0.917
O 2.057 0.419 0.508
C -1.202 0.010 2.465
H 0.458 -1.465 0.136
C -0.086 -0.521 0.100
C -0.692 -0.252 1.406
O 0.741 1.490 -0.962
H 2.636 1.163 0.297
C 0.930 0.586 -0.195

Vibrational wavenumbers, cm⁻¹: 57, 105, 125, 144, 235, 307, 390, 425, 443, 496, 585, 643, 656, 665, 680, 744, 880, 927, 1013, 1023, 1140, 1183, 1284, 1295, 1392, 1453, 1822, 2183, 2608, 3081, 3463, 3551, 3767
Zero-point energy: 232 kJ/mol
Entropy at 298.15 K (vibrations below 60 cm^-1 counted as 60): 387.5 J/(mol K)
Rotational constants (GHz): 2.266, 1.336, 0.956

## C#C[C@@H](N[N+](=O)[O-])C(=O)O, C4H4N2O4

14
C#C[C@@H](N[N+](=O)[O-])C(=O)O C4H4N2O4
H 0.622 1.353 -0.211
H 2.361 -1.361 -1.360
C 0.905 -0.765 -0.359
C 0.000 0.460 -0.198
N 0.079 0.353 2.187
O 1.212 0.784 2.076
O -0.447 -0.081 3.189
O 1.841 -0.551 -1.287
C -1.763 0.492 -2.194
N -0.732 0.419 1.054
H -2.466 0.500 -2.990
O 0.766 -1.779 0.262
C -0.964 0.501 -1.295
H -1.415 -0.324 1.127

Vibrational wavenumbers, cm⁻¹: 54, 86, 96, 122, 131, 262, 305, 387, 412, 449, 567, 596, 648, 662, 678, 693, 740, 775, 799, 907, 1016, 1059, 1157, 1196, 1284, 1310, 1375, 1406, 1456, 1671, 1837, 2191, 3118, 3461, 3564, 3770
Zero-point energy: 241 kJ/mol
Entropy at 298.15 K (vibrations below 60 cm^-1 counted as 60): 407.7 J/(mol K)
Rotational constants (GHz): 2.007, 1.074, 0.835